Computed electron affinities of radicals (gas phase, 298.15 K, ±2 kJ/mol)

| radical | anion | electron affinity (kJ/mol) |
| --- | --- | --- |
| O=C([CH]C(F)(F)F)c1cccc(Br)c1 | O=C([CH-]C(F)(F)F)c1cccc(Br)c1 | 303.5 |